**Isomers of C12H21F3N2O (computed, gas phase, 298.15 K, from a machine-learned potential, ±1.2 kJ/mol)**

isomer	enthalpy above the lowest of these (kJ/mol)
CC[C@@]12CCCC[C@H]1CN(COC(F)(F)F)CN2	1
CC[C@@]12CCCC[C@@H]1CN(COC(F)(F)F)CN2	0